Calculated reaction thermochemistry (gas phase, 298.15 K, machine-learned potential, ±0.5 kcal/mol)

reaction: type, heat of reaction (kcal/mol)
- Cc1ccoc1 + chlorine (ClCl) ⇌ Cc1coc(Cl)c1 + hydrogen chloride (Cl): chlorination of the aromatic ring, -26.8
- Cc1ccoc1 + nitric acid (O[N+](=O)[O-]) ⇌ Cc1cocc1[N+](=O)[O-] + water (O): nitration of the aromatic ring with nitric acid, -27.9
- Cc1ccoc1 + chlorine (ClCl) ⇌ ClCc1ccoc1 + hydrogen chloride (Cl): chlorination of a saturated carbon, -26.9
- Cc1ccoc1 + chlorine (ClCl) ⇌ Cc1cocc1Cl + hydrogen chloride (Cl): chlorination of the aromatic ring, -27.0
- Cc1ccoc1 + nitric acid (O[N+](=O)[O-]) ⇌ Cc1ccoc1[N+](=O)[O-] + water (O): nitration of the aromatic ring with nitric acid, -26.6